# Enthalpies of isomers of C8H11BO2, computed (gas phase, 298.15 K, from a machine-learned potential, ±0.5 kcal/mol)

isomer: ΔH relative to the lowest isomer listed (kcal/mol)
C#CC/C=C/[C@H]1C[C@@H]1B(O)O: 23.1
C#CC[C@H]1CCC=C1B(O)O: 0.0